# Computed conformers of COC(=O)[C@]1(C)C[C@@H]([C@](S)(CNO)c2cccc(C=O)c2)CO1 (isolated molecules, atoms numbered as in the SMILES, hydrogens last, ±0.1 kcal/mol)

| conformer | shape | relative energy (kcal/mol) |
| --- | --- | --- |
| 1 | C1-O2-C3-O4 2°; O2-C3-C5-C6 -42°; C7-C8-C9-S10 54°; C8-C9-S10-H33 31°; C8-C9-C11-N12 176° | 0.00 |
| 2 | C1-O2-C3-O4 0°; O2-C3-C5-C6 62°; C7-C8-C9-S10 53°; C8-C9-S10-H33 34°; C8-C9-C11-N12 173° | 0.09 |
| 3 | C1-O2-C3-O4 -1°; O2-C3-C5-C6 46°; C7-C8-C9-S10 60°; C8-C9-S10-H33 81°; C8-C9-C11-N12 -57° | 0.13 |
| 4 | C1-O2-C3-O4 0°; O2-C3-C5-C6 -123°; C7-C8-C9-S10 59°; C8-C9-S10-H33 -71°; C8-C9-C11-N12 -172° | 0.35 |
| 5 | C1-O2-C3-O4 -1°; O2-C3-C5-C6 -121°; C7-C8-C9-S10 -179°; C8-C9-S10-H33 -167°; C8-C9-C11-N12 179° | 0.92 |